Geometry and vibrations, calculated (isolated molecules, Å, at the energy minimum)

C=CCCCCCCN, C8H17N

Vibrational wavenumbers, cm⁻¹: 43, 49, 71, 97, 128, 146, 159, 217, 254, 280, 368, 409, 450, 512, 652, 737, 755, 820, 841, 891, 919, 933, 946, 988, 1020, 1031, 1049, 1069, 1082, 1087, 1126, 1173, 1182, 1213, 1253, 1272, 1308, 1313, 1323, 1336, 1341, 1352, 1367, 1402, 1414, 1431, 1459, 1482, 1488, 1491, 1502, 1515, 1517, 1662, 1694, 2971, 3006, 3012, 3015, 3023, 3028, 3040, 3050, 3062, 3076, 3078, 3084, 3137, 3146, 3235, 3511, 3594
Zero-point energy: 151.1 kcal/mol
Entropy at 298.15 K (vibrations below 60 cm^-1 counted as 60): 447.7 J/(mol K)
Rotational constants (GHz): 5.808, 0.413, 0.400

26
C=CCCCCCCN C8H17N
H 0.548 0.146 -1.511
H -1.846 1.409 1.920
C -4.403 0.845 1.822
C 2.493 -0.007 -0.597
C 0.267 0.163 0.608
C 1.003 -0.320 -0.633
H 2.924 -0.432 0.314
H 3.152 -1.644 -1.813
C 3.252 -0.551 -1.795
H -4.211 1.910 1.850
H 0.401 1.244 0.708
H -5.435 0.527 1.798
C -1.219 -0.161 0.581
H -3.636 -1.095 1.785
N 2.800 0.087 -3.032
H 3.380 -0.201 -3.808
H 4.313 -0.328 -1.681
C -3.403 -0.035 1.818
C -1.952 0.326 1.830
H -1.354 -1.242 0.480
H 0.863 -1.401 -0.740
H 1.859 -0.206 -3.256
H -1.474 -0.115 2.709
H -1.678 0.292 -0.302
H 2.638 1.075 -0.551
H 0.720 -0.287 1.497

CCCOc1ccnc2nc[nH]c12, C9H11N3O

Vibrational wavenumbers, cm⁻¹: 48, 55, 111, 146, 201, 217, 222, 294, 300, 318, 426, 437, 532, 553, 579, 615, 656, 679, 735, 785, 795, 819, 865, 880, 908, 937, 947, 964, 974, 1069, 1094, 1104, 1129, 1151, 1182, 1240, 1280, 1291, 1313, 1327, 1344, 1384, 1389, 1409, 1418, 1424, 1442, 1487, 1505, 1516, 1523, 1532, 1542, 1619, 1685, 3017, 3044, 3046, 3071, 3089, 3119, 3131, 3171, 3225, 3254, 3685
Zero-point energy: 123.3 kcal/mol
Entropy at 298.15 K (vibrations below 60 cm^-1 counted as 60): 438.4 J/(mol K)
Rotational constants (GHz): 1.599, 0.502, 0.394

24
CCCOc1ccnc2nc[nH]c12 C9H11N3O
C 1.711 0.586 -0.587
C -1.597 -0.774 0.085
C -2.998 -1.873 1.356
H -0.130 0.984 -2.357
H 3.674 1.092 2.228
H 1.882 0.126 -1.563
N -1.700 -1.446 1.277
H -3.350 -2.434 2.206
C 2.772 1.184 1.626
H 1.424 1.630 -0.737
N -3.184 -0.291 -1.679
H -0.968 -1.596 1.945
H 3.175 -0.571 0.433
H -2.399 0.783 -3.233
C -0.864 0.450 -1.774
C 2.940 0.484 0.286
O 0.649 -0.101 0.075
C -0.547 -0.118 -0.550
H 2.568 2.246 1.486
N -3.730 -1.536 0.329
C -2.176 0.331 -2.275
H 1.944 0.756 2.187
C -2.869 -0.836 -0.498
H 3.774 0.922 -0.266

CN[C@@H]1NCCC[C@@H](/C=C/c2ccco2)S1, C12H18N2OS

Vibrational wavenumbers, cm⁻¹: 34, 38, 49, 88, 104, 111, 132, 157, 210, 219, 253, 267, 285, 299, 326, 348, 395, 419, 466, 497, 538, 605, 607, 654, 682, 736, 746, 762, 773, 787, 810, 846, 863, 878, 884, 899, 918, 948, 976, 984, 1011, 1031, 1049, 1077, 1100, 1112, 1127, 1138, 1159, 1166, 1187, 1206, 1212, 1233, 1247, 1270, 1284, 1293, 1297, 1322, 1325, 1352, 1370, 1391, 1396, 1400, 1427, 1451, 1471, 1478, 1492, 1494, 1499, 1520, 1530, 1533, 1607, 1710, 2970, 2982, 3018, 3034, 3050, 3059, 3078, 3085, 3097, 3098, 3146, 3155, 3166, 3257, 3268, 3292, 3538, 3549
Zero-point energy: 182.1 kcal/mol
Entropy at 298.15 K (vibrations below 60 cm^-1 counted as 60): 531.1 J/(mol K)
Rotational constants (GHz): 1.010, 0.205, 0.189

34
CN[C@@H]1NCCC[C@@H](/C=C/c2ccco2)S1 C12H18N2OS
H 0.173 1.273 4.802
H 1.813 0.059 6.640
C 0.819 0.427 4.650
H -0.643 0.244 -0.178
H -0.124 -2.740 -0.489
H 1.386 -1.632 1.183
C -0.864 3.063 -2.600
N -0.663 0.299 -3.378
H -1.944 -2.616 -2.271
H 3.002 -1.962 5.241
H -0.323 -2.190 -2.773
H 0.367 2.353 -1.131
C 0.032 -0.610 -0.234
C 1.673 -0.204 5.607
S 1.329 -0.105 -1.423
C 2.285 -1.218 4.948
H -1.224 3.853 -1.944
C 0.980 -0.254 3.479
C 0.391 -0.074 2.174
H -0.131 3.488 -3.295
C 0.671 -0.821 1.099
H -0.197 -0.237 -4.096
H -0.321 0.739 2.097
H -2.137 0.077 -1.936
H 1.086 1.337 -3.242
H -1.699 2.685 -3.182
C -0.733 -1.854 -0.686
H -2.439 -0.726 -3.462
C -1.161 -1.863 -2.154
C 0.319 0.947 -2.559
N -0.317 1.987 -1.780
C -1.670 -0.527 -2.716
H -1.614 -1.933 -0.043
O 1.877 -1.266 3.652

CN[C@@H]1NCCC[C@@H](/C=C\c2ccco2)S1, C12H18N2OS

Vibrational wavenumbers, cm⁻¹: 17, 48, 52, 68, 107, 140, 167, 182, 208, 218, 255, 262, 266, 299, 346, 390, 455, 479, 483, 508, 530, 561, 606, 607, 667, 690, 746, 754, 771, 797, 813, 818, 833, 880, 898, 901, 918, 952, 982, 988, 1006, 1035, 1045, 1075, 1107, 1116, 1118, 1155, 1166, 1169, 1181, 1201, 1208, 1227, 1233, 1250, 1280, 1285, 1302, 1313, 1335, 1347, 1383, 1402, 1406, 1407, 1450, 1454, 1463, 1479, 1486, 1490, 1495, 1499, 1530, 1534, 1614, 1684, 2962, 3006, 3020, 3023, 3027, 3062, 3074, 3082, 3085, 3085, 3131, 3158, 3184, 3261, 3274, 3291, 3523, 3554
Zero-point energy: 182.1 kcal/mol
Entropy at 298.15 K (vibrations below 60 cm^-1 counted as 60): 525.6 J/(mol K)
Rotational constants (GHz): 0.715, 0.279, 0.259

34
CN[C@@H]1NCCC[C@@H](/C=C\c2ccco2)S1 C12H18N2OS
N -1.687 1.092 2.265
H 1.331 1.867 -1.813
H -0.646 -4.448 -1.507
C 2.548 -1.318 -0.017
C 0.853 0.540 -0.206
C 0.721 0.972 -1.674
C -0.705 1.227 -2.154
H 1.161 0.189 -2.298
N -1.884 1.458 -0.002
H -1.564 2.473 3.819
C 1.298 -4.574 -0.544
H -1.233 0.275 -2.246
H 2.990 0.683 0.342
H 0.090 -0.200 0.038
C -1.215 1.914 1.190
H -0.657 1.662 -3.155
S 0.614 1.953 0.923
H -0.165 -1.771 -1.359
H 1.564 -5.603 -0.391
H -2.876 1.468 0.188
C 0.218 -3.964 -1.089
C -1.196 1.476 3.578
H -2.493 2.333 -1.785
H -1.462 0.126 2.059
H -0.103 1.485 3.644
H -1.064 3.083 -1.091
C 0.468 -2.561 -0.998
H -1.425 2.959 1.458
C 2.213 -0.022 0.070
H 3.564 -1.609 0.216
H -1.590 0.785 4.319
O 2.202 -3.658 -0.121
C -1.559 2.124 -1.264
C 1.688 -2.419 -0.395